Enthalpies of homolysis, calculated (gas phase, 298.15 K, ±2 kJ/mol)

**CCc1ccc(O)nc1**

bond: radicals formed; enthalpy of homolysis (kJ/mol)
C-C: methyl radical ([CH3]) + [CH2]c1ccc(O)nc1; 325.1
C-C: ethyl radical ([CH2]C) + Oc1cc[c]cn1; 435.0
C-O: CCc1cc[c]nc1 + hydroxyl radical ([OH]); 480.0
C-H: [CH2]Cc1ccc(O)nc1 + hydrogen atom ([H]); 425.0
C-H: C[CH]c1ccc(O)nc1 + hydrogen atom ([H]); 366.7
C-H: CCc1[c]cc(O)nc1 + hydrogen atom ([H]); 469.5
C-H: CCc1c[c]c(O)nc1 + hydrogen atom ([H]); 479.0
O-H: CCc1ccc([O])nc1 + hydrogen atom ([H]); 398.1
C-H: CCc1[c]nc(O)cc1 + hydrogen atom ([H]); 453.1

**CCc1ccc(OC(C)=O)cn1**

C-C: methyl radical ([CH3]) + [CH2]c1ccc(OC(C)=O)cn1; 329.9
C-C: ethyl radical ([CH2]C) + CC(=O)Oc1cc[c]nc1; 416.8
C-O: CCc1cc[c]cn1 + CC([O])=O; 417.5
C-O: CCc1ccc([O])cn1 + acetyl radical (C[C]=O); 316.1
C-C: CCc1ccc(O[C]=O)cn1 + methyl radical ([CH3]); 392.5
C-H: [CH2]Cc1ccc(OC(C)=O)cn1 + hydrogen atom ([H]); 426.3
C-H: C[CH]c1ccc(OC(C)=O)cn1 + hydrogen atom ([H]); 366.1
C-H: CCc1[c]cc(OC(C)=O)cn1 + hydrogen atom ([H]); 471.1
C-H: CCc1c[c]c(OC(C)=O)cn1 + hydrogen atom ([H]); 473.0
C-H: [CH2]C(=O)Oc1ccc(CC)nc1 + hydrogen atom ([H]); 413.4
C-H: CCc1ccc(OC(C)=O)[c]n1 + hydrogen atom ([H]); 450.1